**Computed vibrations (isolated molecules, harmonic)**

**COC(=O)[C@H]1C[C@H]2[C@H](Br)N[C@H]2C1, C8H12BrNO2**

Vibrational wavenumbers, cm⁻¹: 46, 62, 120, 143, 166, 175, 183, 239, 274, 326, 360, 392, 455, 576, 598, 625, 671, 685, 817, 833, 846, 860, 923, 943, 956, 976, 998, 1038, 1053, 1085, 1092, 1106, 1165, 1180, 1185, 1209, 1220, 1232, 1241, 1259, 1267, 1299, 1309, 1334, 1356, 1364, 1387, 1388, 1475, 1479, 1490, 1496, 1508, 1784, 3051, 3060, 3063, 3071, 3087, 3126, 3129, 3140, 3146, 3148, 3176, 3582
Zero-point energy: 521 kJ/mol
Entropy at 298.15 K (vibrations below 60 cm^-1 counted as 60): 451.0 J/(mol K)
Rotational constants (GHz): 1.392, 0.370, 0.341

**COC(=O)[C@H]1C[C@H]2[C@@H](Br)N[C@H]2C1, C8H12BrNO2**

Vibrational wavenumbers, cm⁻¹: 38, 52, 104, 124, 150, 174, 225, 279, 312, 335, 348, 385, 462, 545, 577, 685, 689, 715, 800, 819, 845, 853, 903, 936, 960, 978, 1008, 1034, 1061, 1075, 1092, 1115, 1170, 1172, 1185, 1209, 1221, 1237, 1249, 1264, 1276, 1288, 1331, 1352, 1358, 1379, 1382, 1390, 1476, 1477, 1494, 1495, 1506, 1788, 3050, 3058, 3063, 3070, 3074, 3076, 3126, 3128, 3135, 3146, 3176, 3559
Zero-point energy: 521 kJ/mol
Entropy at 298.15 K (vibrations below 60 cm^-1 counted as 60): 448.9 J/(mol K)
Rotational constants (GHz): 0.919, 0.646, 0.459

**COC(=O)[C@H]1C[C@@H]2[C@H](Br)N[C@H]2C1, C8H12BrNO2**

Vibrational wavenumbers, cm⁻¹: 31, 41, 83, 99, 150, 166, 220, 274, 285, 338, 371, 387, 447, 516, 604, 655, 666, 710, 766, 808, 835, 869, 920, 942, 965, 1001, 1016, 1026, 1062, 1084, 1131, 1149, 1180, 1186, 1198, 1210, 1223, 1237, 1246, 1260, 1260, 1284, 1308, 1337, 1357, 1381, 1408, 1439, 1479, 1496, 1499, 1507, 1509, 1792, 3008, 3045, 3066, 3066, 3078, 3099, 3134, 3148, 3148, 3160, 3181, 3542
Zero-point energy: 521 kJ/mol
Entropy at 298.15 K (vibrations below 60 cm^-1 counted as 60): 456.2 J/(mol K)
Rotational constants (GHz): 2.252, 0.269, 0.259

**NC(=O)[C@H](Br)CCl, C3H5BrClNO**

Vibrational wavenumbers, cm⁻¹: 49, 82, 138, 213, 285, 317, 360, 429, 522, 608, 664, 720, 789, 845, 986, 1044, 1110, 1188, 1232, 1281, 1333, 1403, 1469, 1620, 1765, 3100, 3117, 3171, 3601, 3738
Zero-point energy: 222 kJ/mol
Entropy at 298.15 K (vibrations below 60 cm^-1 counted as 60): 383.7 J/(mol K)
Rotational constants (GHz): 1.636, 1.174, 0.832

**O=C(O[C@]12CCC[C@@H]1CC2)c1ccccc1, C14H16O2**

Vibrational wavenumbers, cm⁻¹: 34, 41, 82, 105, 138, 170, 205, 219, 266, 313, 354, 404, 411, 451, 460, 486, 539, 615, 625, 669, 683, 700, 724, 753, 794, 812, 823, 860, 868, 868, 880, 900, 918, 947, 959, 998, 1001, 1013, 1014, 1018, 1047, 1048, 1059, 1096, 1129, 1138, 1159, 1174, 1185, 1193, 1194, 1213, 1234, 1241, 1256, 1271, 1283, 1309, 1319, 1326, 1341, 1344, 1349, 1410, 1483, 1485, 1488, 1501, 1502, 1515, 1529, 1632, 1651, 1769, 3023, 3067, 3075, 3080, 3085, 3090, 3110, 3129, 3141, 3147, 3160, 3183, 3194, 3203, 3212, 3216
Zero-point energy: 712 kJ/mol
Entropy at 298.15 K (vibrations below 60 cm^-1 counted as 60): 477.9 J/(mol K)
Rotational constants (GHz): 1.129, 0.323, 0.305

**N[C@H](C(=O)O)C(=O)NC[C@H]1CO1, C6H10N2O4**

Vibrational wavenumbers, cm⁻¹: 31, 40, 65, 76, 100, 180, 260, 269, 316, 331, 343, 388, 412, 482, 556, 596, 630, 665, 712, 796, 840, 880, 889, 898, 918, 944, 994, 1018, 1069, 1110, 1140, 1162, 1164, 1188, 1198, 1263, 1279, 1281, 1283, 1295, 1379, 1387, 1455, 1458, 1484, 1537, 1591, 1653, 1749, 1820, 3071, 3078, 3113, 3133, 3149, 3211, 3409, 3469, 3548, 3601
Zero-point energy: 463 kJ/mol
Entropy at 298.15 K (vibrations below 60 cm^-1 counted as 60): 456.6 J/(mol K)
Rotational constants (GHz): 1.644, 0.516, 0.441